Calculated bond dissociation enthalpy by substituent (isolated molecules, 298.15 K, from a machine-learned potential, ±0.6 kcal/mol)

substituent	molecule	product	bond dissociation enthalpy (kcal/mol)
chloro	O=C(NCCl)c1cccc(C(F)(F)F)c1	O=[C]c1cccc(C(F)(F)F)c1 + [NH]CCl	95.8
nitro	O=C(NC[N+](=O)[O-])c1cccc(C(F)(F)F)c1	O=[C]c1cccc(C(F)(F)F)c1 + [NH]C[N+](=O)[O-]	96.0
ethynyl	C#CCNC(=O)c1cccc(C(F)(F)F)c1	C#CC[NH] + O=[C]c1cccc(C(F)(F)F)c1	97.0
hydroxymethyl	O=C(NCCO)c1cccc(C(F)(F)F)c1	O=[C]c1cccc(C(F)(F)F)c1 + [NH]CCO	97.1
methyl	CCNC(=O)c1cccc(C(F)(F)F)c1	CC[NH] + O=[C]c1cccc(C(F)(F)F)c1	97.2
trifluoromethyl	O=C(NCC(F)(F)F)c1cccc(C(F)(F)F)c1	O=[C]c1cccc(C(F)(F)F)c1 + [NH]CC(F)(F)F	97.3
tert-butyl	CC(C)(C)CNC(=O)c1cccc(C(F)(F)F)c1	CC(C)(C)C[NH] + O=[C]c1cccc(C(F)(F)F)c1	97.3
isopropyl	CC(C)CNC(=O)c1cccc(C(F)(F)F)c1	CC(C)C[NH] + O=[C]c1cccc(C(F)(F)F)c1	97.4
methylsulfonyl	CS(=O)(=O)CNC(=O)c1cccc(C(F)(F)F)c1	CS(=O)(=O)C[NH] + O=[C]c1cccc(C(F)(F)F)c1	98.0
aminomethyl	NCCNC(=O)c1cccc(C(F)(F)F)c1	[NH]CCN + O=[C]c1cccc(C(F)(F)F)c1	98.3
acetyl	CC(=O)CNC(=O)c1cccc(C(F)(F)F)c1	CC(=O)C[NH] + O=[C]c1cccc(C(F)(F)F)c1	98.4
acetoxy	CC(=O)OCNC(=O)c1cccc(C(F)(F)F)c1	CC(=O)OC[NH] + O=[C]c1cccc(C(F)(F)F)c1	99.1

substituent	molecule	product	bond dissociation enthalpy (kcal/mol)
dimethylphosphoryl	CC(=O)Oc1cccnc1P(C)(C)=O	CC(=O)Oc1c[c]cnc1P(C)(C)=O + [H]	113.2
methoxycarbonyl	COC(=O)c1ncccc1OC(C)=O	COC(=O)c1nc[c]cc1OC(C)=O + [H]	113.2
isopropenyl	C=C(C)c1ncccc1OC(C)=O	C=C(C)c1nc[c]cc1OC(C)=O + [H]	113.4
formyl	CC(=O)Oc1cccnc1C=O	CC(=O)Oc1c[c]cnc1C=O + [H]	113.4
vinyl	C=Cc1ncccc1OC(C)=O	C=Cc1nc[c]cc1OC(C)=O + [H]	113.6
cyclopropyl	CC(=O)Oc1cccnc1C1CC1	CC(=O)Oc1c[c]cnc1C1CC1 + [H]	113.7
carboxymethyl	CC(=O)Oc1cccnc1CC(=O)O	CC(=O)Oc1c[c]cnc1CC(=O)O + [H]	113.7
carboxy	CC(=O)Oc1cccnc1C(=O)O	CC(=O)Oc1c[c]cnc1C(=O)O + [H]	114.0
nitrosooxy	CC(=O)Oc1cccnc1ON=O	CC(=O)Oc1c[c]cnc1ON=O + [H]	114.3
azido	CC(=O)Oc1cccnc1N=[N+]=[N-]	CC(=O)Oc1c[c]cnc1N=[N+]=[N-] + [H]	114.5
acetamido	CC(=O)Nc1ncccc1OC(C)=O	CC(=O)Nc1nc[c]cc1OC(C)=O + [H]	114.5
fluoro	CC(=O)Oc1cccnc1F	CC(=O)Oc1c[c]cnc1F + [H]	114.6

substituent	molecule	product	bond dissociation enthalpy (kcal/mol)
fluoro	O=[N+]([O-])CSCF	[CH2][N+](=O)[O-] + FC[S]	71.7
H	CSC[N+](=O)[O-]	C[S] + [CH2][N+](=O)[O-]	71.7
formyl	O=CCSC[N+](=O)[O-]	O=CC[S] + [CH2][N+](=O)[O-]	72.7
nitro	O=[N+]([O-])CSC[N+](=O)[O-]	[CH2][N+](=O)[O-] + O=[N+]([O-])C[S]	73.1
chloro	O=[N+]([O-])CSCCl	[CH2][N+](=O)[O-] + [S]CCl	73.2
amino	NCSC[N+](=O)[O-]	NC[S] + [CH2][N+](=O)[O-]	73.3
hydroxy	O=[N+]([O-])CSCO	[CH2][N+](=O)[O-] + OC[S]	73.5
carboxy	O=C(O)CSC[N+](=O)[O-]	O=C(O)C[S] + [CH2][N+](=O)[O-]	73.9
methoxycarbonyl	COC(=O)CSC[N+](=O)[O-]	COC(=O)C[S] + [CH2][N+](=O)[O-]	73.9
ethynyl	C#CCSC[N+](=O)[O-]	C#CC[S] + [CH2][N+](=O)[O-]	74.1
methylsulfonyl	CS(=O)(=O)CSC[N+](=O)[O-]	CS(=O)(=O)C[S] + [CH2][N+](=O)[O-]	74.3
vinyl	C=CCSC[N+](=O)[O-]	C=CC[S] + [CH2][N+](=O)[O-]	74.8